# Electron affinities of radicals, calculated (isolated molecules, 298.15 K, ±0.5 kcal/mol)

radical: anion; electron affinity (kcal/mol)
CC(=O)C=C([O])[N+](=O)[O-]: CC(=O)C=C([O-])[N+](=O)[O-]; 89.1